## Conformers of CC(=O)N(C)Cc1ccc(F)cc1, calculated (isolated molecules, atoms numbered as in the SMILES, hydrogens last, ±0.4 kJ/mol)

conformer	shape	ΔE (kJ/mol)
1	C1-C2-N4-C5 -12°; C2-N4-C6-C7 93°; N4-C6-C7-C8 -75°	0.0
2	C1-C2-N4-C5 -10°; C2-N4-C6-C7 97°; N4-C6-C7-C8 113°	0.1
3	C1-C2-N4-C5 -177°; C2-N4-C6-C7 -93°; N4-C6-C7-C8 -159°	3.2
4	C1-C2-N4-C5 176°; C2-N4-C6-C7 91°; N4-C6-C7-C8 166°	3.2
5	C1-C2-N4-C5 177°; C2-N4-C6-C7 96°; N4-C6-C7-C8 -26°	3.3